Calculated positions (Å), displacements from the relaxed shape (Å), forces (eV/Å, ±0.009) and work on the way back, half of force times distance (eV), distorted molecules. Atoms in the order of the SMILES, hydrogens last

C/C=N/CN(C)C

19
positions, displacements, forces, work
C -0.183 3.031 -0.118 -0.013 -0.005 0.027 1.296 0.406 -1.562 0.031
C -0.529 1.677 -0.595 -0.027 0.018 0.014 1.205 -1.135 -0.039 0.027
N 0.320 0.718 -0.545 -0.008 0.015 0.001 -0.076 0.867 -0.014 -0.007
C -0.110 -0.567 -1.038 0.022 0.030 -0.004 -0.548 -0.662 1.493 0.019
N 0.016 -1.640 -0.046 0.000 0.015 0.021 0.599 0.061 -1.000 0.010
C 1.423 -1.904 0.265 0.016 0.012 0.000 -0.325 -1.410 -0.386 0.011
C -0.779 -1.425 1.134 -0.007 -0.010 0.006 0.885 2.179 -0.215 0.015
H 0.855 3.077 0.245 0.015 0.011 -0.007 -0.552 -0.179 0.063 0.005
H -0.251 3.764 -0.952 0.004 0.021 0.019 -0.108 -0.434 0.419 0.001
H -0.883 3.319 0.604 -0.008 -0.038 -0.019 -0.898 0.658 1.281 0.021
H -1.518 1.490 -0.999 -0.008 -0.013 0.018 -0.442 0.105 -0.131 0.000
H 0.455 -0.862 -1.887 -0.017 -0.012 0.019 0.707 -0.059 -0.750 0.013
H -1.147 -0.539 -1.313 0.039 0.012 0.023 -0.823 0.046 -0.322 0.019
H 1.472 -2.814 0.922 0.014 -0.013 0.023 0.027 0.828 -0.584 0.012
H 1.870 -1.069 0.782 -0.014 0.011 -0.007 0.448 0.337 0.153 0.002
H 1.974 -2.139 -0.690 0.009 -0.023 -0.042 -0.492 0.351 1.027 0.028
H -1.801 -1.233 0.849 0.008 -0.007 0.002 -0.361 0.093 -0.024 0.002
H -0.386 -0.547 1.736 0.024 0.014 0.020 -0.524 -0.700 -0.394 0.015
H -0.729 -2.278 1.733 0.016 0.025 -0.025 -0.018 -1.352 0.986 0.029

Sum of the work: 0.253 eV. Energy above the relaxed shape: 0.253 eV

Clc1ccc(CBc2cccs2)cc1

24
positions, displacements, forces, work
Cl -0.281 4.297 2.157 0.000 0.000 0.000 -0.075 0.102 -0.001 0.000
C -0.252 2.579 1.934 0.000 0.000 0.000 -0.246 0.919 0.103 0.000
C 0.955 1.900 2.008 0.000 0.000 0.000 -1.415 4.610 0.432 0.000
C 0.780 0.628 1.814 -0.189 0.105 -0.009 9.966 -5.826 0.520 1.250
C -0.204 -0.188 1.565 0.000 0.000 0.000 -4.581 -1.136 -0.776 0.000
C -0.165 -1.660 1.286 0.000 0.000 0.000 0.362 0.106 0.077 0.000
B 0.049 -2.126 -0.201 0.000 0.000 0.000 0.035 0.037 -0.027 0.000
C 0.196 -1.251 -1.440 0.000 0.000 0.000 -0.019 -0.013 0.029 0.000
C 0.379 -1.742 -2.726 0.000 0.000 0.000 0.006 0.010 -0.016 0.000
C 0.481 -0.746 -3.715 0.000 0.000 0.000 -0.004 0.022 0.008 0.000
C 0.374 0.514 -3.175 0.000 0.000 0.000 0.005 -0.021 -0.024 0.000
S 0.154 0.477 -1.493 0.000 0.000 0.000 0.005 0.001 0.003 0.000
C -1.405 0.522 1.516 0.000 0.000 0.000 -0.988 -0.304 -0.180 0.000
C -1.438 1.899 1.696 0.000 0.000 0.000 -0.091 0.035 -0.006 0.000
H 1.868 2.442 2.202 0.000 0.000 0.000 0.072 -0.382 -0.038 0.000
H 1.911 -0.007 1.871 0.000 0.000 0.000 -2.954 1.655 -0.156 0.000
H -1.088 -2.141 1.631 0.000 0.000 0.000 -0.007 0.088 0.021 0.000
H 0.623 -2.139 1.879 0.000 0.000 0.000 0.023 0.032 -0.001 0.000
H 0.101 -3.305 -0.396 0.000 0.000 0.000 -0.013 0.012 0.015 0.000
H 0.435 -2.802 -2.924 0.000 0.000 0.000 -0.003 -0.014 0.004 0.000
H 0.624 -0.935 -4.768 0.000 0.000 0.000 0.000 0.001 0.006 0.000
H 0.414 1.455 -3.699 0.000 0.000 0.000 0.002 0.004 0.006 0.000
H -2.329 -0.007 1.321 0.000 0.000 0.000 -0.112 0.077 0.001 0.000
H -2.371 2.443 1.651 0.000 0.000 0.000 0.030 -0.016 0.003 0.000

Sum of the work: 1.250 eV. Energy above the relaxed shape: 1.374 eV

FC(F)(F)/C=C/C=C\c1ccco1

20
positions, displacements, forces, work
F -0.352 4.268 1.737 -0.006 0.031 -0.001 0.332 -0.335 -0.555 0.006
C 0.274 3.588 0.742 -0.004 -0.004 0.001 -0.205 0.812 -0.244 0.001
F -0.614 3.425 -0.252 -0.010 -0.024 -0.002 0.325 0.435 0.178 0.007
F 1.284 4.395 0.310 0.043 -0.021 0.009 -0.796 -0.267 0.046 0.014
C 0.817 2.314 1.191 -0.028 0.016 -0.017 0.737 -2.184 0.515 0.032
C 0.503 1.088 0.667 0.006 -0.030 -0.015 -0.408 2.158 0.216 0.035
C 1.061 -0.120 1.180 -0.004 0.006 0.021 0.149 -1.797 -0.256 0.008
C 0.793 -1.399 0.732 -0.001 -0.030 0.023 -0.223 2.164 -0.072 0.033
C -0.096 -1.800 -0.297 0.008 -0.006 0.036 -1.136 -0.283 -1.358 0.028
C -0.365 -3.076 -0.798 0.016 -0.024 -0.012 0.304 2.433 1.293 0.035
C -1.329 -2.924 -1.757 0.014 -0.016 0.074 -2.528 -0.811 -4.092 0.163
C -1.563 -1.580 -1.932 0.016 -0.003 0.005 -0.111 -1.035 0.440 -0.002
O -0.883 -0.878 -1.020 -0.046 0.004 0.015 1.417 -0.388 0.997 0.026
H 1.566 2.374 1.987 0.001 -0.012 -0.024 -0.340 0.139 -0.215 -0.002
H -0.225 1.093 -0.140 0.001 0.007 -0.022 0.211 -0.355 0.185 0.003
H 1.782 -0.057 1.987 -0.003 -0.016 0.023 -0.048 0.198 -0.045 0.002
H 1.307 -2.220 1.150 -0.004 -0.025 -0.031 0.512 -0.628 0.592 0.002
H 0.042 -3.948 -0.437 -0.011 0.015 -0.023 0.835 -1.642 0.666 0.025
H -1.817 -3.692 -2.483 -0.021 -0.008 -0.062 1.142 1.335 1.741 0.071
H -2.166 -1.022 -2.617 0.051 -0.032 -0.047 -0.170 0.052 -0.033 0.004

Sum of the work: 0.493 eV. Energy above the relaxed shape: 0.493 eV